## Computed geometry (isolated molecules, Å, at the energy minimum)

### Cc1cccc(NCC(C)(C)C)c1, C12H19N

32
Cc1cccc(NCC(C)(C)C)c1
C 2.8355 0.8768 -1.3500
C -1.3321 -0.8034 1.1295
C -2.1598 -1.1904 2.1856
H 2.3709 -0.1404 -3.8405
H -3.8520 -2.4048 2.7135
H 3.2907 0.0148 -0.8599
H 2.1896 -1.4337 -2.6529
H -1.3091 -1.4129 0.2371
C -1.4069 0.7235 3.4379
C 1.4898 0.5076 -1.9728
H 1.0407 1.3215 0.4710
C -0.5894 1.1077 2.3903
H -1.4350 1.3237 4.3369
H -2.8383 -0.7105 4.1634
N 0.2508 0.7822 0.1572
H 0.0119 2.0049 2.4655
H -3.2987 -2.6203 1.0510
C 0.8424 1.7462 -2.5863
H -2.3841 -3.3173 2.3825
H 1.0129 -1.0542 -0.5661
C 1.7197 -0.5378 -3.0614
C -0.5441 0.3465 1.2137
C -2.9715 -2.4508 2.0755
C 0.5608 -0.1199 -0.9311
C -2.1972 -0.4203 3.3421
H 1.4929 2.1746 -3.3500
H -0.1088 1.4907 -3.0553
H 0.6483 2.5068 -1.8317
H 0.7767 -0.8293 -3.5259
H 2.7461 1.6804 -0.6174
H -0.3737 -0.3895 -1.4294
H 3.5211 1.2274 -2.1222

Rotational constants (GHz): 1.680, 0.366, 0.323

### ONc1ccc(/N=C(/O)c2cccnc2)cc1, C12H11N3O2

28
ONc1ccc(/N=C(/O)c2cccnc2)cc1
C 0.6384 1.7246 -2.1161
C -1.0675 0.9576 -0.0342
C -0.8678 0.1172 -1.1310
C 0.4285 2.5755 -1.0367
C -0.4323 2.1958 -0.0126
C -0.9887 -2.7797 1.9148
C 0.6204 -1.0610 1.4857
H -3.4508 -0.0907 2.4922
H 0.9164 3.5371 -1.0121
C -0.7075 -1.4314 1.6876
H 0.1254 -0.1630 -3.0070
N -0.0627 -3.7397 1.9254
O -2.7670 -0.7657 2.5881
N -1.9540 0.6195 1.0086
H -1.3822 -0.8331 -1.1753
H 1.9399 -4.1578 1.7412
C 1.5922 -2.0478 1.5117
C -0.0235 0.4976 -2.1621
H -0.6142 2.8624 0.8188
H 1.1936 1.7056 -4.0368
C -1.8089 -0.4407 1.6923
N 1.5593 2.0270 -3.1494
H 2.6344 -1.8044 1.3678
H 0.8844 -0.0269 1.3187
O 1.7267 3.4328 -3.3037
C 1.2028 -3.3654 1.7254
H -2.0087 -3.0924 2.0912
H 2.6730 3.5470 -3.1924

Rotational constants (GHz): 0.901, 0.268, 0.226

### ONc1ccc(/N=C(\O)c2cccnc2)cc1, C12H11N3O2

28
ONc1ccc(/N=C(\O)c2cccnc2)cc1
N 2.3445 4.4503 0.7670
O 1.8307 0.4694 0.1369
C -0.0356 4.7862 0.7401
H -0.8598 5.4804 0.8120
C -1.1774 -1.5685 0.9553
C -0.2532 3.4342 0.5427
H 1.4763 6.2956 0.9996
H -0.1164 -3.1507 -2.4038
C -0.9377 -3.5088 -0.4613
H -1.9271 -5.2280 -0.1964
N -0.5030 0.6322 0.1880
H -1.2458 3.0175 0.4534
H -0.3430 -5.9255 -2.0127
H -1.4915 -1.1171 1.8855
H -1.7534 -3.5484 1.5273
C 0.6633 1.1425 0.2427
C -1.3303 -2.9283 0.7471
H 1.6240 -0.4651 0.0005
C -0.3956 -2.7112 -1.4595
H 2.9986 2.5157 0.5105
C -0.6162 -0.7586 -0.0358
O -1.0822 -5.3163 -1.9518
C -0.2361 -1.3437 -1.2429
C 0.8516 2.5898 0.4557
C 2.1240 3.1470 0.5736
C 1.2753 5.2433 0.8456
N -1.0479 -4.9148 -0.5879
H 0.1639 -0.7192 -2.0313

Rotational constants (GHz): 1.985, 0.171, 0.166

### C#CC(=O)CC(=O)P(C)C, C7H9O2P

19
C#CC(=O)CC(=O)P(C)C
C 1.5465 -0.2012 0.8885
C 0.9056 3.3169 0.9703
O 1.3280 0.5152 -1.3783
H -1.0443 -1.5463 1.4174
H -0.3304 -0.8289 -3.1530
H -1.8487 -0.3133 0.4287
C -1.0502 -0.9033 -2.3412
H 0.9552 4.3282 0.6492
C 0.8433 2.1717 1.3431
O 0.1579 0.4337 2.7317
H -1.8610 -1.5598 -2.6530
C 0.7858 0.7806 1.7559
C -1.4679 -1.3341 0.4377
H -1.4431 0.0893 -2.1271
H 1.5082 -1.1728 1.3765
C 0.9603 -0.2614 -0.5243
H 2.5766 0.1408 0.7895
H -2.2970 -2.0208 0.2728
P -0.2248 -1.6345 -0.8845

Rotational constants (GHz): 1.759, 0.787, 0.664

### N[C@@H]1C[N@]1C1CCC1, C6H12N2

20
N[C@@H]1C[N@]1C1CCC1
H -0.9217 -2.6930 -0.6335
H -0.7773 2.3613 0.9124
C 1.3337 1.6465 1.3833
H 1.7335 2.3946 0.7008
H 0.9183 -1.9355 -1.9730
C -0.7937 -1.6558 -0.9229
N -0.7964 -0.7586 0.2345
C -0.1969 1.4954 1.2242
N 0.0785 -1.3766 -2.0266
H 1.4402 -0.5279 1.5966
H -1.9665 0.1225 -1.3769
H -0.3763 -1.5882 -2.9032
C 1.4786 0.2202 0.8054
H 0.1628 0.8136 -0.8176
C 0.0806 0.3920 0.1876
H -0.6407 1.0553 2.1161
H 2.3100 0.0093 0.1359
H -2.8684 -1.0809 -0.3224
C -1.9216 -0.7249 -0.7017
H 1.7233 1.8309 2.3811

Rotational constants (GHz): 4.319, 1.384, 1.177

### COC(=O)[C@@H]1[C@@H]2CCC[C@@H]2O[C@@]1(C)SCc1nc[nH]n1, C13H19N3O3S

39
COC(=O)[C@@H]1[C@@H]2CCC[C@@H]2O[C@@]1(C)SCc1nc[nH]n1
H -0.5196 -1.0006 -2.1579
N 3.4333 -0.2515 -1.4412
H -1.2542 -2.1165 1.2397
O 0.5595 0.1721 -0.1311
H 1.1591 0.4681 1.8141
H -3.7737 -0.9848 -2.4162
H 0.6508 2.6619 0.3244
C 0.0123 2.1841 1.0662
H -0.2745 -2.6757 -1.6053
O -3.3289 -1.9452 -0.0461
N 3.8233 1.0200 -1.2050
O -2.4478 -0.1503 -1.0519
H -4.5097 0.0524 -1.1853
C -1.4786 2.2430 0.7376
H 0.2055 2.6513 2.0345
S 1.2661 -2.2450 0.8889
H -3.5180 0.7830 -2.4802
H 3.9857 1.6487 -1.9697
C -1.1695 -1.1902 0.6748
C -3.6457 -0.0769 -1.8324
H -1.9223 3.2170 0.9393
H 1.1121 -1.6399 -1.9948
C 0.1123 -1.6588 -1.5671
C 2.8528 -2.1287 0.0182
C 0.1551 -1.1732 -0.1353
H -3.0468 0.7942 1.2853
H 3.5472 -2.6484 0.6771
C 3.3162 -0.7373 -0.2173
C -2.0664 1.1347 1.6163
C 3.9287 1.2354 0.1156
H 2.8109 -2.6600 -0.9292
C 0.3085 0.6991 1.1732
H -0.8921 -0.3773 2.6489
C -1.0014 0.0162 1.6409
H -2.1891 1.5110 2.6333
N 3.6204 0.1426 0.7792
H -1.6295 2.0055 -0.3136
C -2.4236 -1.1575 -0.1658
H 4.2316 2.1777 0.5379

Rotational constants (GHz): 0.554, 0.246, 0.217